**Isomers (computed, gas phase, 298.15 K)**

C6H15NSi (±0.8 kJ/mol)

isomer: relative enthalpy (kJ/mol)
CC/C=C/N(C)C[SiH3]: 0.0
CC/C=C\N(C)C[SiH3]: 11.5

C8H12N2O3 (±2 kJ/mol)

CC(=O)N[C@@]1(C#N)[C@H](C)OC[C@@H]1O: 162.0
NC(=O)[C@@H]1CCC(=O)[C@H](C(N)=O)C1: 0.4
CO[C@@H]1[C@@H](Cc2cnno2)C[C@H]1O: 429.9
CC(C)(C)N1C(=O)CC(=O)NC1=O: 0.0

C18H29N3S (±1.3 kJ/mol)

CS[C@@H]1CCCC[C@@H]2C[C@H](CCc3cnncn3)[C@@H](C)C[C@@H]21: 5.2
CS[C@@H]1CCCC[C@@H]2C[C@H](CCc3cnncn3)[C@H](C)C[C@@H]21: 15.9
CS[C@@H]1CCCC[C@H]2C[C@@H](CCc3cnncn3)[C@@H](C)C[C@H]21: 0.0
CS[C@@H]1CCCC[C@@H]2C[C@@H](CCc3cnncn3)[C@@H](C)C[C@H]21: 7.4

C7H12BrNO2 (±0.9 kJ/mol)

CC[C@@]1(C=O)NC[C@H](Br)CO1: 0.0
CC[C@@]1(C=O)NC[C@@H](Br)CO1: 3.7

C11H14N4O3 (±3 kJ/mol)

CC(=O)N[C@@H]1CCCc2nnnc(C(=O)O)c2C1: 254.3
CC(=O)c1nnoc1/C=N/[C@@H]1CCCN(C=O)C1: 393.7
C=C[C@@H](CCNC(C)=O)OC(=O)c1ncncn1: 228.4
O=C(N[C@@H]1CNC[C@@H](C(=O)O)C1)c1cccnn1: 203.9
CC(C)c1cc([C@@H](OC=O)c2cn[nH]c2N)on1: 360.0
NC(=O)c1cnc2c(c1N)CC[C@@H](O)[C@H]2C(N)=O: 0.0
COC(=O)[C@@H]1CCOC[C@H]1/N=C/c1cncnn1: 386.4
CC(=O)c1cc(OCC#N)c(N(C)C)c(NO)n1: 468.7
CC(=O)NC1(CC(=O)n2cc(/C=N\O)cn2)CC1: 410.6
O=C(Cc1cncc([N+](=O)[O-])n1)[C@@H]1CCCCN1: 519.7
CC(=O)NC[C@@](C)(NC#C[C@]1(C#N)CN1)C(=O)O: 427.3
C[C@@H]1CCc2nnccc2[C@@H]([N+](=O)[O-])[C@H]1/C=N\O: 695.5

C14H24ClNOS (±1.2 kJ/mol)

CC(=O)[C@@]12CS[C@@H](Cl)C[C@H]1CCC[C@H](N(C)C)C2: 0.2
CC(=O)[C@@]12CS[C@@H](Cl)C[C@@H]1CCC[C@@H](N(C)C)C2: 7.4
CC(=O)[C@@]12CS[C@H](Cl)C[C@@H]1CCC[C@@H](N(C)C)C2: 2.1
CC(=O)[C@@]12CS[C@@H](Cl)C[C@H]1CCC[C@@H](N(C)C)C2: 0.0

C6H11BrO (±0.8 kJ/mol)

OC[C@@H]1CC[C@H](Br)C1: 1.7
OC[C@@H]1CC[C@@H](Br)C1: 0.0

C17H28N4O2S (±1.4 kJ/mol)

CCN1CC[C@@H]2[C@H](C(=O)OC)CC[C@@]21[C@](C)(c1cnsn1)N(C)C: 5.4
CCN1CC[C@@H]2[C@@H](C(=O)OC)CC[C@]21[C@@](C)(c1cnsn1)N(C)C: 89.5
CCN1CC[C@@H]2[C@H](C(=O)OC)CC[C@@]21[C@@](C)(c1cnsn1)N(C)C: 0.0
CCN1CC[C@@H]2[C@@H](C(=O)OC)CC[C@]21[C@](C)(c1cnsn1)N(C)C: 85.5